Isomers, computed (isolated molecules, 298.15 K):

C3H4ClNO2 (±0.7 kJ/mol)

{"isomer": "O=[N+]([O-])[C@H]1C[C@@H]1Cl", "enthalpy_above_the_lowest_of_these_kj_per_mol": 0}
{"isomer": "O=[N+]([O-])[C@H]1C[C@H]1Cl", "enthalpy_above_the_lowest_of_these_kj_per_mol": 13}

C12H14O2 (±1 kJ/mol)

{"isomer": "C=CC/C=C/[C@H](O)Oc1ccccc1", "enthalpy_above_the_lowest_of_these_kj_per_mol": 0}
{"isomer": "C=CC/C=C\\[C@H](O)Oc1ccccc1", "enthalpy_above_the_lowest_of_these_kj_per_mol": 5}

C4H7F2NO4 (±0.9 kJ/mol)

{"isomer": "O=[N+]([O-])C[C@H](O)[C@H](O)C(F)F", "enthalpy_above_the_lowest_of_these_kj_per_mol": 0}
{"isomer": "O=[N+]([O-])C[C@H](O)[C@@H](O)C(F)F", "enthalpy_above_the_lowest_of_these_kj_per_mol": 1}

C7H8F3NO (±0.9 kJ/mol)

{"isomer": "O=C1N[C@H](C2CC2)[C@H]1C(F)(F)F", "enthalpy_above_the_lowest_of_these_kj_per_mol": 0}
{"isomer": "O=C1N[C@H](C2CC2)[C@@H]1C(F)(F)F", "enthalpy_above_the_lowest_of_these_kj_per_mol": 6}

C17H28O4 (±4 kJ/mol)

{"isomer": "O=C(CCOC1CCCC1)O[C@H]1CC[C@@H]2CCCCO[C@@H]21", "enthalpy_above_the_lowest_of_these_kj_per_mol": 0}
{"isomer": "O=C(C[C@H]1COCCC[C@H]1O)[C@H]1CCO[C@H]2CCC[C@H]2C1", "enthalpy_above_the_lowest_of_these_kj_per_mol": 47}
{"isomer": "C=C[C@]1(C(C)=O)COC[C@](C[C@@H]2CCCO2)(C(C)(C)O)C1", "enthalpy_above_the_lowest_of_these_kj_per_mol": 75}

C10H16N2O (±2 kJ/mol)

{"isomer": "CN(C)c1cc(CO)ccc1CN", "enthalpy_above_the_lowest_of_these_kj_per_mol": 0}
{"isomer": "CC(C)[C@H]1CCCOc2c[nH]nc21", "enthalpy_above_the_lowest_of_these_kj_per_mol": 4}

C10H9NO3 (±3 kJ/mol)

{"isomer": "N#CC[C@H]1C(=O)OC[C@@H]1c1ccco1", "enthalpy_above_the_lowest_of_these_kj_per_mol": 0}
{"isomer": "O=C[C@H]1C[C@@H]1c1ccc([N+](=O)[O-])cc1", "enthalpy_above_the_lowest_of_these_kj_per_mol": 290}
{"isomer": "C=C[C@H]1O[C@@H]1c1ccc([N+](=O)[O-])cc1", "enthalpy_above_the_lowest_of_these_kj_per_mol": 359}
{"isomer": "C=C(c1ccc([N+](=O)[O-])cc1)[C@H]1CO1", "enthalpy_above_the_lowest_of_these_kj_per_mol": 363}

C10H13F2N (±2 kJ/mol)

{"isomer": "CC(C)(C)c1ncccc1C(F)F", "enthalpy_above_the_lowest_of_these_kj_per_mol": 0}
{"isomer": "CN(C)[C@H](F)Cc1ccc(F)cc1", "enthalpy_above_the_lowest_of_these_kj_per_mol": 29}